A relaxed molecule: computed positions (Å); atoms in the order of the SMILES, hydrogens last

**O=C(OCc1ccc(Cl)cc1)OCc1ccco1**

atom x y z
O1 0.763 0.516 -0.189
C2 -0.089 0.225 0.612
O3 -0.490 -1.008 0.916
C4 0.128 -2.054 0.135
C5 -0.567 -2.240 -1.180
C6 -0.056 -1.675 -2.346
C7 -0.710 -1.844 -3.561
C8 -1.886 -2.582 -3.598
Cl9 -2.705 -2.801 -5.107
C10 -2.416 -3.151 -2.447
C11 -1.749 -2.976 -1.243
O12 -0.796 1.079 1.349
C13 -0.404 2.460 1.192
C14 0.788 2.793 2.000
C15 2.119 2.802 1.732
C16 2.772 3.176 2.948
C17 1.785 3.364 3.858
O18 0.567 3.137 3.303
H19 1.180 -1.817 -0.004
H20 0.027 -2.938 0.758
H21 0.851 -1.089 -2.299
H22 -0.318 -1.411 -4.469
H23 -3.331 -3.723 -2.501
H24 -2.153 -3.418 -0.341
H25 -0.214 2.658 0.142
H26 -1.266 3.024 1.535
H27 2.566 2.550 0.786
H28 3.826 3.291 3.120
H29 1.781 3.651 4.893

Double bond: O1=C2
Aromatic bonds: C5:C6, C5:C11, C6:C7, C7:C8, C8:C10, C10:C11, C14:C15, C14:O18, C15:C16, C16:C17, C17:O18